# Tautomeric equilibria (calculated, gas phase, 298.15 K, from a machine-learned potential, ±0.03 eV)

| tautomer A | tautomer B | ΔH (A to B) (eV) | ΔG (A to B) (eV) |
| --- | --- | --- | --- |
| O=C(O)CC(=O)Nc1cccc(Cl)c1 | O=C(O)CC(O)=Nc1cccc(Cl)c1 | 0.532 | 0.543 |
| O=C(O)CC(=O)Nc1cccc(Cl)c1 | O=C(C=C(O)O)Nc1cccc(Cl)c1 | 0.392 | 0.436 |
| O=C(O)CC(=O)Nc1cccc(Cl)c1 | O=C(O)C=C(O)Nc1cccc(Cl)c1 | 0.340 | 0.384 |
| O=C(O)CC(=O)Nc1cccc(Cl)c1 | OC(O)=CC(O)=Nc1cccc(Cl)c1 | 0.901 | 0.947 |